# Geometry of CC(=O)N[C@H]1C[C@@H]2CCCS[C@@H]2CN1, C10H18N2OS (calculated, gas phase, Å, at the energy minimum)

Rotational constants (GHz): 1.514, 0.307, 0.278

32
CC(=O)N[C@H]1C[C@@H]2CCCS[C@@H]2CN1 C10H18N2OS
C 2.496 3.818 1.565
C 1.346 2.937 1.144
O 0.303 3.392 0.707
N 1.559 1.600 1.279
C 0.624 0.621 0.772
C 0.882 0.304 -0.696
C -0.022 -0.813 -1.221
C -1.463 -0.332 -1.397
C -2.387 -1.400 -1.969
C -2.498 -2.601 -1.046
S -0.907 -3.428 -0.806
C 0.110 -2.023 -0.288
C -0.137 -1.641 1.166
N 0.800 -0.588 1.562
H 3.159 3.333 2.278
H 2.095 4.731 1.995
H 3.071 4.086 0.679
H 2.481 1.265 1.506
H -0.369 1.067 0.884
H 1.929 0.003 -0.786
H 0.737 1.216 -1.277
H 0.341 -1.120 -2.206
H -1.452 0.538 -2.057
H -1.871 0.017 -0.445
H -3.382 -0.977 -2.125
H -2.013 -1.730 -2.941
H -2.912 -2.307 -0.080
H -3.150 -3.366 -1.465
H 1.133 -2.399 -0.358
H 0.029 -2.510 1.798
H -1.184 -1.333 1.294
H 0.651 -0.358 2.538